## Computed proton affinities (isolated molecules, 298.15 K, ±0.5 kcal/mol)

### NNC1CC1NCCO

{"ion_formed": "NNC1CC1[NH2+]CCO", "atom": "N", "proton_affinity_kcal_per_mol": 236.6}
{"ion_formed": "[NH3+]NC1CC1NCCO", "atom": "N", "proton_affinity_kcal_per_mol": 229.3}

### NNC1CCC(C(F)(F)F)CCC1S(=O)(=O)c1nccnn1

{"ion_formed": "N[NH2+]C1CCC(C(F)(F)F)CCC1S(=O)(=O)c1nccnn1", "atom": "N", "proton_affinity_kcal_per_mol": 224.8}
{"ion_formed": "[NH3+]NC1CCC(C(F)(F)F)CCC1S(=O)(=O)c1nccnn1", "atom": "N", "proton_affinity_kcal_per_mol": 222.2}
{"ion_formed": "NNC1CCC(C(F)(F)F)CCC1S(=O)(=O)c1ncc[nH+]n1", "atom": "N", "proton_affinity_kcal_per_mol": 206.4}

### NNC1CCC(C=O)CCC1O

{"ion_formed": "[NH3+]NC1CCC(C=O)CCC1O", "atom": "N", "proton_affinity_kcal_per_mol": 226.8}
{"ion_formed": "N[NH2+]C1CCC(C=O)CCC1O", "atom": "N", "proton_affinity_kcal_per_mol": 224.4}
{"ion_formed": "NNC1CCC(C=[OH+])CCC1O", "atom": "O", "proton_affinity_kcal_per_mol": 205.4}